# Isomers (computed, gas phase, 298.15 K, ±1.1 kJ/mol)

## C12H21BO4

isomer: ΔH relative to the lowest isomer listed (kJ/mol)
- CC(=O)[C@H](O)C[C@H]1CC[C@H]2CC[C@@H](B(O)O)[C@@H]21: 25
- CC(=O)[C@H](O)C[C@H]1CC[C@@H]2CC[C@@H](B(O)O)[C@@H]21: 0

## C10H13N5O2

- N#C[C@H]1CCO[C@H](C(=O)Nc2ncn[nH]2)CC1: 0
- N#C[C@H]1CCO[C@@H](C(=O)Nc2ncn[nH]2)CC1: 0

## C10H17NS

- C1CC[C@]23CCC[C@H]2NS[C@@H]3C1: 1
- C1CC[C@]23CCC[C@@H]2NS[C@@H]3C1: 21
- C1CC[C@]23CCC[C@H]2NS[C@H]3C1: 0
- C1CC[C@]23CCC[C@@H]2NS[C@H]3C1: 123